Proton affinities, computed (gas phase, 298.15 K, ±2 kJ/mol):

CC1CC(F)CC(S)S1:

| ion formed | atom | proton affinity (kJ/mol) |
| --- | --- | --- |
| CC1CC(F)CC(S)[SH+]1 | S | 837.0 |
| CC1CC(F)CC([SH2+])S1 | S | 795.0 |

CC1CC(NO)c2ccccc2C1(C)P(C)C:

| ion formed | atom | proton affinity (kJ/mol) |
| --- | --- | --- |
| CC1CC(NO)c2ccccc2C1(C)[PH+](C)C | P | 996.8 |
| CC1CC([NH2+]O)c2ccccc2C1(C)P(C)C | N | 970.5 |

CC1CC(O)CC(Cl)C1:

| ion formed | atom | proton affinity (kJ/mol) |
| --- | --- | --- |
| CC1CC([OH2+])CC(Cl)C1 | O | 830.2 |

CC1CC(S)C(Nc2cnnn2[Si](C)(C)C)CCO1:

| ion formed | atom | proton affinity (kJ/mol) |
| --- | --- | --- |
| CC1CC(S)C(Nc2c[nH+]nn2[Si](C)(C)C)CCO1 | N | 990.2 |
| CC1CC(S)C(Nc2cn[nH+]n2[Si](C)(C)C)CCO1 | N | 964.6 |
| CC1CC(S)C([NH2+]c2cnnn2[Si](C)(C)C)CCO1 | N | 919.7 |
| CC1CC(S)C(Nc2cnnn2[Si](C)(C)C)CC[OH+]1 | O | 846.3 |
| CC1CC([SH2+])C(Nc2cnnn2[Si](C)(C)C)CCO1 | S | 826.5 |

CC1CC1(N)C=NO:

| ion formed | atom | proton affinity (kJ/mol) |
| --- | --- | --- |
| CC1CC1([NH3+])C=NO | N | 918.5 |
| CC1CC1(N)C=[NH+]O | N | 917.0 |

CC1CC1NNC(F)(F)F:

| ion formed | atom | proton affinity (kJ/mol) |
| --- | --- | --- |
| CC1CC1[NH2+]NC(F)(F)F | N | 862.5 |
| CC1CC1N[NH2+]C(F)(F)F | N | 820.3 |

CC1CC1OCP(C)C:

| ion formed | atom | proton affinity (kJ/mol) |
| --- | --- | --- |
| CC1CC1OC[PH+](C)C | P | 955.6 |
| CC1CC1[OH+]CP(C)C | O | 835.9 |

CC1CC1P(C)C:

| ion formed | atom | proton affinity (kJ/mol) |
| --- | --- | --- |
| CC1CC1[PH+](C)C | P | 969.5 |

CC1CC1SCO:

| ion formed | atom | proton affinity (kJ/mol) |
| --- | --- | --- |
| CC1CC1[SH+]CO | S | 838.0 |
| CC1CC1SC[OH2+] | O | 789.3 |